Conformers of O=[N+]([O-])[C@@H]1CCC[C@@H]2[C@@H](CCCC[C@H]2O)C1, computed (isolated molecules, atoms numbered as in the SMILES, hydrogens last, machine-learned potential, ±0.4 kJ/mol)

conformer,shape,energy above the lowest (kJ/mol)
1,O1-N2-C4-C5 42°; C13-C14-O15-H35 -60°,0.00
2,O1-N2-C4-C5 40°; C13-C14-O15-H35 62°,0.67
3,O1-N2-C4-C5 70°; C13-C14-O15-H35 -178°,3.24
4,O1-N2-C4-C5 40°; C13-C14-O15-H35 178°,4.59
5,O1-N2-C4-C5 74°; C13-C14-O15-H35 -52°,8.26